Computed reaction energies (gas phase, 298.15 K, ±2 kJ/mol):

{"reaction": "CSSCC(F)(F)F + [H][H] ⇌ CS + FC(F)(F)CS", "type": "cleavage of the disulfide with hydrogen", "delta_h_kj_per_mol": -21.5}
{"reaction": "CSSCC(F)(F)F + C ⇌ CC(F)(F)F + CSSC", "type": "exchange of groups with methane", "delta_h_kj_per_mol": -3.3}
{"reaction": "CSSCC(F)(F)F + ClCl ⇌ CSSC(Cl)C(F)(F)F + Cl", "type": "chlorination of a saturated carbon", "delta_h_kj_per_mol": -95.2}
{"reaction": "CSSCC(F)(F)F + C ⇌ CCSSC + FC(F)F", "type": "exchange of groups with methane", "delta_h_kj_per_mol": 25.9}
{"reaction": "CSSCC(F)F + C ⇌ CC(F)F + CSSC", "type": "exchange of groups with methane", "delta_h_kj_per_mol": 3.8}
{"reaction": "CSSCC(F)F + ClCl ⇌ CSSC(Cl)C(F)F + Cl", "type": "chlorination of a saturated carbon", "delta_h_kj_per_mol": -106.2}
{"reaction": "CSSCC(F)F + C ⇌ CCSSC + FCF", "type": "exchange of groups with methane", "delta_h_kj_per_mol": 29.8}
{"reaction": "CSSCC(F)F + [H][H] ⇌ CS + FC(F)CS", "type": "cleavage of the disulfide with hydrogen", "delta_h_kj_per_mol": -23.3}
{"reaction": "CSSCC1CC1 + [H][H] ⇌ CCCCSSC", "type": "opening of the three-membered ring with hydrogen", "delta_h_kj_per_mol": -150.8}
{"reaction": "CSSCC1CC1 + [H][H] ⇌ CS + SCC1CC1", "type": "cleavage of the disulfide with hydrogen", "delta_h_kj_per_mol": -18.6}
{"reaction": "CSSCC1CC1 + ClCl ⇌ ClCSSCC1CC1 + Cl", "type": "chlorination of a saturated carbon", "delta_h_kj_per_mol": -112.8}
{"reaction": "CSSCC1CC1 + [H][H] ⇌ CSSCC(C)C", "type": "opening of the three-membered ring with hydrogen", "delta_h_kj_per_mol": -158.4}
{"reaction": "CSSCC1CCC1 + [H][H] ⇌ CCCCCSSC", "type": "opening of the four-membered ring with hydrogen", "delta_h_kj_per_mol": -139.5}
{"reaction": "CSSCC1CCC1 + [H][H] ⇌ CCC(C)CSSC", "type": "opening of the four-membered ring with hydrogen", "delta_h_kj_per_mol": -145.7}
{"reaction": "CSSCC1CCC1 + [H][H] ⇌ CS + SCC1CCC1", "type": "cleavage of the disulfide with hydrogen", "delta_h_kj_per_mol": -18.5}
{"reaction": "CSSCC1CCC1 + ClCl ⇌ CSSCC1(Cl)CCC1 + Cl", "type": "chlorination of a saturated carbon", "delta_h_kj_per_mol": -134.1}